Computed electron affinities of radicals (gas phase, 298.15 K, from a machine-learned potential, ±0.02 eV):

| radical | anion | electron affinity (eV) |
| --- | --- | --- |
| [C]#CC(C=C)OCC=C | [C-]#CC(C=C)OCC=C | 3.342 |
| [S]c1ncccn1 | [S-]c1ncccn1 | 2.757 |
| C=C(C)[CH]S(N)(=O)=O | C=C(C)[CH-]S(N)(=O)=O | 2.059 |
| C=C(C)CS([NH])(=O)=O | C=C(C)CS([NH-])(=O)=O | 3.278 |
| O=Cc1cocc1[S] | O=Cc1cocc1[S-] | 2.628 |
| O=C1NC(=O)C(F)[C]1c1ccco1 | O=C1NC(=O)C(F)[C-]1c1ccco1 | 2.534 |
| O=C1NC(=O)C(c2ccco2)[C]1F | O=C1NC(=O)C(c2ccco2)[C-]1F | 2.231 |
| [CH2]C(=O)C1CCCC1C(C)C | [CH2-]C(=O)C1CCCC1C(C)C | 1.988 |
| CC(=O)[C]1CCCC1C(C)C | CC(=O)[C-]1CCCC1C(C)C | 1.572 |
| CSc1ccc(C[NH])[nH]1 | CSc1ccc(C[NH-])[nH]1 | 1.424 |
| CSC1=CC=C(CN)[N]1 | CSc1ccc(CN)[n-]1 | 2.130 |